# Tautomeric equilibria (calculated, isolated molecules, 298.15 K, machine-learned potential, ±0.6 kcal/mol)

tautomer A: tautomer B; ΔH (A to B) (kcal/mol); ΔG (A to B) (kcal/mol); B at equilibrium (%)
N=c1[nH]c(O)ncc1-c1ccc(Cl)cc1: Nc1nc(=O)[nH]cc1-c1ccc(Cl)cc1; -11.4; -11.7; >99
Nc1[nH]c(=O)ncc1-c1ccc(Cl)cc1: Nc1nc(=O)[nH]cc1-c1ccc(Cl)cc1; -6.8; -6.8; >99
N=c1nc(O)[nH]cc1-c1ccc(Cl)cc1: Nc1nc(=O)[nH]cc1-c1ccc(Cl)cc1; -15.9; -16.0; >99
N=c1[nH]c(=O)[nH]cc1-c1ccc(Cl)cc1: Nc1nc(=O)[nH]cc1-c1ccc(Cl)cc1; -1.0; -1.0; 85
N=c1[nH]c(O)ncc1-c1ccccc1: Nc1nc(=O)[nH]cc1-c1ccccc1; -11.7; -12.0; >99
N=c1nc(O)[nH]cc1-c1ccccc1: Nc1nc(=O)[nH]cc1-c1ccccc1; -16.7; -16.8; >99
Nc1[nH]c(=O)ncc1-c1ccccc1: Nc1nc(=O)[nH]cc1-c1ccccc1; -6.8; -6.8; >99
Nc1nc(O)ncc1-c1ccccc1: Nc1nc(=O)[nH]cc1-c1ccccc1; 1.0; 0.7; 25
N=c1nc(O)[nH]cc1B(O)O: Nc1nc(=O)[nH]cc1B(O)O; -8.7; -9.4; >99
N=c1[nH]c(O)ncc1B(O)O: Nc1nc(=O)[nH]cc1B(O)O; -14.4; -14.7; >99
Nc1nc(O)ncc1B(O)O: Nc1nc(=O)[nH]cc1B(O)O; 1.0; 0.8; 22
Nc1[nH]c(=O)ncc1B(O)O: Nc1nc(=O)[nH]cc1B(O)O; -3.7; -3.5; >99